# Bond dissociation enthalpies of COC1C(=O)NC(=O)C1[N+](=O)[O-], calculated (gas phase, 298.15 K, some bonds left out, ±0.5 kcal/mol)

bond: radicals formed, bond dissociation enthalpy (kcal/mol)
C-N: COC1[CH]C(=O)NC1=O + O=[N+][O-], 50.5
C-O: C[O] + O=C1[CH]C([N+](=O)[O-])C(=O)N1, 80.1
C-H: CO[C]1C(=O)NC(=O)C1[N+](=O)[O-] + [H], 85.3
C-O: [CH3] + [O]C1C(=O)NC(=O)C1[N+](=O)[O-], 86.1
C-H: [CH2]OC1C(=O)NC(=O)C1[N+](=O)[O-] + [H], 98.6
C-H: COC1[C]([N+](=O)[O-])C(=O)NC1=O + [H], 98.6